Calculated heats of reaction (gas phase, 298.15 K, machine-learned potential, ±0.7 kcal/mol)

reaction: type, ΔH (kcal/mol)
COC(=O)NC(=O)NC1CO1 + O (water) → COC(=O)O + NC(=O)NC1CO1: hydrolysis of the C(=O)-N bond, 5.5
COC(=O)NC(=O)NC1CO1 + O (water) → COC(=O)NC(=O)NC(O)CO: opening of the epoxide with water, -21.6
COC(=O)NC(=O)NC1CO1 + O (water) → COC(N)=O + O=C(O)NC1CO1: hydrolysis of the C(=O)-N bond, 1.5
COC(=O)NC(=O)NC1CO1 + O (water) → CO (methanol) + O=C(O)NC(=O)NC1CO1: hydrolysis of the C(=O)-O bond, 5.0